Computed geometry (gas phase, Å, at the energy minimum)

C#CC/C=C/[C@H]1C[C@@H]1CN, C9H13N

Rotational constants (GHz): 3.050, 0.546, 0.495

23
C#CC/C=C/[C@H]1C[C@@H]1CN
C -2.816 3.611 0.278
C -2.162 2.879 0.978
C -1.370 1.986 1.819
C -0.625 0.913 1.070
C -0.632 0.747 -0.251
C 0.118 -0.311 -0.969
C 1.468 -0.004 -1.578
C 1.362 -0.932 -0.403
C 1.578 -2.405 -0.582
N 0.877 -3.134 0.474
H -3.395 4.259 -0.331
H -0.660 2.583 2.397
H -2.030 1.517 2.553
H -0.049 0.237 1.693
H -1.225 1.422 -0.860
H -0.497 -0.972 -1.570
H 1.873 0.981 -1.399
H 1.694 -0.429 -2.545
H 1.702 -0.542 0.547
H 2.641 -2.638 -0.502
H 1.261 -2.685 -1.596
H 1.003 -4.131 0.368
H -0.117 -2.952 0.409

C#CC/C=C\[C@H]1C[C@@H]1CN, C9H13N

Rotational constants (GHz): 1.637, 1.009, 0.681

23
C#CC/C=C\[C@H]1C[C@@H]1CN
C 2.573 -1.705 0.204
C 1.468 -2.089 0.497
C 0.119 -2.543 0.845
C -0.632 -1.556 1.712
C -1.119 -0.395 1.266
C -0.980 0.112 -0.107
C -1.999 1.083 -0.660
C -0.626 1.566 -0.319
C 0.367 1.890 -1.405
N 1.762 1.654 -1.049
H 3.550 -1.378 -0.054
H 0.195 -3.501 1.359
H -0.432 -2.730 -0.078
H -0.756 -1.815 2.754
H -1.637 0.253 1.965
H -0.538 -0.566 -0.825
H -2.818 1.362 -0.012
H -2.254 0.989 -1.705
H -0.532 2.155 0.586
H 0.132 1.284 -2.284
H 0.265 2.933 -1.710
H 1.856 0.716 -0.674
H 2.037 2.283 -0.306

C#CC/C=C/[C@H]1C[C@H]1COC, C10H14O

Rotational constants (GHz): 1.296, 0.722, 0.521

25
C#CC/C=C/[C@H]1C[C@H]1COC
C -3.379 -0.221 -1.884
C -2.246 -0.307 -2.283
C -0.868 -0.408 -2.759
C 0.123 -0.856 -1.717
C -0.172 -1.175 -0.458
C 0.814 -1.595 0.564
C 2.262 -1.204 0.487
C 1.379 -0.587 1.539
C 1.000 0.851 1.407
O -0.259 1.046 2.019
C -0.707 2.370 1.855
H -4.378 -0.144 -1.535
H -0.836 -1.095 -3.607
H -0.561 0.564 -3.152
H 1.150 -0.913 -2.059
H -1.205 -1.121 -0.131
H 0.612 -2.563 1.004
H 2.565 -0.565 -0.330
H 3.005 -1.921 0.799
H 1.508 -0.931 2.555
H 0.947 1.130 0.348
H 1.749 1.494 1.886
H -0.837 2.613 0.796
H -0.003 3.084 2.294
H -1.664 2.455 2.361

C#CC/C=C\[C@H]1C[C@H]1COC, C10H14O

Rotational constants (GHz): 1.490, 0.854, 0.600

25
C#CC/C=C\[C@H]1C[C@H]1COC
C -0.435 -2.658 -2.602
C -0.671 -1.519 -2.288
C -0.994 -0.150 -1.885
C -1.853 -0.121 -0.651
C -1.708 0.750 0.351
C -0.694 1.839 0.393
C -0.209 2.339 1.725
C 0.726 1.569 0.841
C 1.135 0.185 1.225
O 1.501 -0.510 0.052
C 1.851 -1.847 0.328
H -0.222 -3.658 -2.886
H -0.069 0.397 -1.706
H -1.518 0.339 -2.711
H -2.642 -0.862 -0.596
H -2.392 0.680 1.190
H -0.785 2.586 -0.385
H -0.593 1.827 2.598
H -0.040 3.397 1.856
H 1.496 2.137 0.336
H 0.306 -0.332 1.724
H 1.982 0.212 1.923
H 2.712 -1.897 1.004
H 2.102 -2.317 -0.617
H 1.013 -2.385 0.783

C#CC/C=C\[C@H]1C[C@@H]1COC, C10H14O

Rotational constants (GHz): 1.895, 0.504, 0.444

25
C#CC/C=C\[C@H]1C[C@@H]1COC
C -2.835 1.412 3.548
C -2.218 0.649 2.848
C -1.446 -0.269 2.008
C 0.037 -0.066 2.168
C 0.883 0.329 1.213
C 0.559 0.657 -0.185
C 1.406 1.672 -0.913
C 1.512 0.223 -1.276
C 0.967 -0.229 -2.601
O 0.746 -1.621 -2.683
C -0.268 -2.073 -1.814
H -3.380 2.084 4.162
H -1.703 -1.293 2.289
H -1.750 -0.145 0.970
H 0.428 -0.254 3.159
H 1.932 0.423 1.477
H -0.487 0.649 -0.461
H 0.903 2.330 -1.607
H 2.221 2.121 -0.366
H 2.403 -0.297 -0.948
H 1.675 -0.001 -3.396
H 0.034 0.315 -2.809
H -1.195 -1.509 -1.967
H -0.445 -3.118 -2.051
H 0.024 -1.987 -0.764

C#CC/C=C/[C@H]1C[C@@H]1OC(C)=O, C10H12O2

Rotational constants (GHz): 2.188, 0.397, 0.350

24
C#CC/C=C/[C@H]1C[C@@H]1OC(C)=O
C -1.257 -3.586 3.160
C -0.323 -2.927 2.778
C 0.800 -2.122 2.308
C 0.454 -1.132 1.229
C -0.755 -0.965 0.696
C -1.041 0.026 -0.370
C -1.845 1.280 -0.074
C -0.387 1.364 -0.349
O -0.028 1.952 -1.584
C 1.238 1.692 -1.974
C 1.527 2.319 -3.304
O 2.012 1.041 -1.322
H -2.074 -4.171 3.502
H 1.586 -2.787 1.941
H 1.235 -1.590 3.157
H 1.280 -0.528 0.867
H -1.580 -1.580 1.039
H -1.213 -0.375 -1.361
H -2.513 1.630 -0.846
H -2.166 1.451 0.942
H 0.295 1.597 0.453
H 2.575 2.187 -3.544
H 1.272 3.376 -3.279
H 0.909 1.848 -4.066